**Computed heats of reaction (gas phase, 298.15 K, ±0.4 to 0.9 kcal/mol)**

reaction: type; reaction enthalpy (kcal/mol); Gibbs energy of reaction (kcal/mol)
O=CCC(O)CC(=O)O + methane, C = formaldehyde, C=O + CCC(O)CC(=O)O: exchange of groups with methane; 10.3; 8.9
O=CCC(O)CC(=O)O + water, O = O=C(O)CC(O)CC(O)O: hydration of the carbonyl group; -9.8; 2.1
O=CCC(O)CC(=O)O + hydrogen, [H][H] = O=C(O)CC(O)CCO: hydrogenation of the C=O bond; -17.7; -8.6
O=CCC(O)CC(=O)O + chlorine, ClCl = O=CC(Cl)C(O)CC(=O)O + hydrogen chloride, Cl: chlorination of a saturated carbon; -26.5; -25.7
O=CCC(O)CO = O=CC=CCO + water, O: loss of water; 11.7; -0.1
O=CCC(O)CO + methane, C = propanal, CCC=O + ethylene glycol, OCCO: exchange of groups with methane; 8.1; 5.3
O=CCC(O)CO + water, O = OCC(O)CC(O)O: hydration of the carbonyl group; -6.6; 5.0
O=CCC(O)CO + hydrogen, [H][H] = OCCC(O)CO: hydrogenation of the C=O bond; -16.7; -7.4
O=CCC(O)Cl + methane, C = CC(O)Cl + acetaldehyde, CC=O: exchange of groups with methane; 1.8; -0.8
O=CCC(O)Cl + methanol, CO = COC(O)CC(O)Cl: addition of methanol to the carbonyl group; -14.2; -1.0
O=CCC(O)Cl + hydroxylamine, NO = ON=CCC(O)Cl + water, O: oxime formation; -12.8; -11.1
O=CCC(O)Cl + water, O = O=CCC(O)O + hydrogen chloride, Cl: exchange of chlorine for hydroxyl; -0.6; -0.1
O=CCC(O)S = O=CC=CS + water, O: loss of water; 6.3; -4.7
O=CCC(O)S + chlorine, ClCl = O=CC(Cl)C(O)S + hydrogen chloride, Cl: chlorination of a saturated carbon; -26.4; -26.6
O=CCC(O)S + methane, C = propanal, CCC=O + OCS: exchange of groups with methane; 5.5; 2.7
O=CCC(O)S + methylamine, CN = CN=CCC(O)S + water, O: imine formation with methylamine; -6.6; -5.7
O=CCC(O)[N+](=O)[O-] + methanol, CO = COC(O)CC(O)[N+](=O)[O-]: addition of methanol to the carbonyl group; -14.1; -0.7
O=CCC(O)[N+](=O)[O-] + methylamine, CN = CN=CCC(O)[N+](=O)[O-] + water, O: imine formation with methylamine; -8.4; -6.9
O=CCC(O)[N+](=O)[O-] = O=CC=C[N+](=O)[O-] + water, O: loss of water; 15.7; 3.9
O=CCC(O)[N+](=O)[O-] + hydrogen, [H][H] = O=[N+]([O-])C(O)CCO: hydrogenation of the C=O bond; -20.4; -11.5
O=CCC(O)c1ccc(C(F)(F)F)cc1 + hydrogen, [H][H] = OCCC(O)c1ccc(C(F)(F)F)cc1: hydrogenation of the C=O bond; -16.8; -8.0
O=CCC(O)c1ccc(C(F)(F)F)cc1 + chlorine, ClCl = O=CCC(O)c1ccc(C(F)(F)F)cc1Cl + hydrogen chloride, Cl: chlorination of the aromatic ring; -29.2; -28.2
O=CCC(O)c1ccc(C(F)(F)F)cc1 + hydrogen cyanide, C#N = N#CC(O)CC(O)c1ccc(C(F)(F)F)cc1: addition of hydrogen cyanide to the carbonyl group; -14.1; -2.5
O=CCC(O)c1ccc(C(F)(F)F)cc1 = O=CC=Cc1ccc(C(F)(F)F)cc1 + water, O: loss of water; 6.7; -5.1
O=CCC(O)c1ccc(F)cc1 + methanol, CO = COC(O)CC(O)c1ccc(F)cc1: addition of methanol to the carbonyl group; -12.2; 0.8
O=CCC(O)c1ccc(F)cc1 + hydrogen, [H][H] = OCCC(O)c1ccc(F)cc1: hydrogenation of the C=O bond; -17.1; -8.3
O=CCC(O)c1ccc(F)cc1 + hydroxylamine, NO = ON=CCC(O)c1ccc(F)cc1 + water, O: oxime formation; -11.7; -9.7
O=CCC(O)c1ccc(F)cc1 + chlorine, ClCl = O=CC(Cl)C(O)c1ccc(F)cc1 + hydrogen chloride, Cl: chlorination of a saturated carbon; -26.7; -26.1
C=C(C)C(O)Cl + hydrogen bromide, Br = CC(C)(Br)C(O)Cl: addition of hydrogen bromide to the C=C bond; -19.5; -7.8
C=C(C)C(O)Cl = C=C(C)C(=O)Cl + hydrogen, [H][H]: loss of hydrogen from the alcohol; 9.5; 0.9
C=C(C)C(O)Cl + hydrogen, [H][H] = CC(C)C(O)Cl: hydrogenation of the C=C bond; -30.2; -21.2
C=C(C)C(O)Cl + hydrogen chloride, Cl = CC(C)(Cl)C(O)Cl: addition of hydrogen chloride to the C=C bond; -17.8; -6.2